Computed tautomeric equilibria (isolated molecules, 298.15 K, machine-learned potential, ±1.5 kJ/mol)

{"tautomer_a": "COCC=C(S)Cl", "tautomer_b": "COCCC(=S)Cl", "delta_h_a_to_b_kj_per_mol": -19.5, "delta_g_a_to_b_kj_per_mol": -19.9}
{"tautomer_a": "COCC=C(S)[N+](=O)[O-]", "tautomer_b": "COCCC(=S)[N+](=O)[O-]", "delta_h_a_to_b_kj_per_mol": 3.6, "delta_g_a_to_b_kj_per_mol": 1.8}